**Deprotonation enthalpies, computed (isolated molecules, 298.15 K, ±0.5 kcal/mol)**

**CC#CCC(=O)OO**

ion formed	atom	deprotonation enthalpy (kcal/mol)
CC#C[CH-]C(=O)OO	C	344.8
CC#CCC(=O)O[O-]	O	350.4

**CC(C)C1CCCC(CN)N1**

ion formed	atom	deprotonation enthalpy (kcal/mol)
CC(C)C1CCCC(CN)[N-]1	N	380.2
CC(C)C1CCCC(C[NH-])N1	N	390.4

**C=C(CC(C)=O)C1CC1**

ion formed	atom	deprotonation enthalpy (kcal/mol)
C=C([CH-]C(C)=O)C1CC1	C	355.0
C=C(CC([CH2-])=O)C1CC1	C	364.4